Bond dissociation enthalpy by substituent (computed, gas phase, 298.15 K, machine-learned potential, ±0.02 eV)

substituent: molecule | product | bond dissociation enthalpy (eV)
methyl: Cc1ccc(Cl)s1 | Cc1[c]cc(Cl)s1 + [H] | 4.998
H: 2-chlorothiophene, Clc1cccs1 | Clc1c[c]cs1 + [H] | 5.005
vinyl: C=Cc1ccc(Cl)s1 | C=Cc1[c]cc(Cl)s1 + [H] | 5.012
acetoxy: CC(=O)Oc1ccc(Cl)s1 | CC(=O)Oc1[c]cc(Cl)s1 + [H] | 5.034
ethynyl: C#Cc1ccc(Cl)s1 | C#Cc1[c]cc(Cl)s1 + [H] | 5.052
trifluoromethyl: FC(F)(F)c1ccc(Cl)s1 | FC(F)(F)c1[c]cc(Cl)s1 + [H] | 5.074
fluoro: Fc1ccc(Cl)s1 | Fc1[c]cc(Cl)s1 + [H] | 5.109
nitro: O=[N+]([O-])c1ccc(Cl)s1 | O=[N+]([O-])c1[c]cc(Cl)s1 + [H] | 5.138

H: benzonitrile, N#Cc1ccccc1 | N#Cc1[c]cccc1 + [H] | 4.966
acetyl: CC(=O)c1cccc(C#N)c1 | CC(=O)c1cc[c]c(C#N)c1 + [H] | 4.975
carbamoyl: N#Cc1cccc(C(N)=O)c1 | N#Cc1[c]ccc(C(N)=O)c1 + [H] | 4.977
phenyl: N#Cc1cccc(-c2ccccc2)c1 | N#Cc1[c]ccc(-c2ccccc2)c1 + [H] | 4.981
vinyl: C=Cc1cccc(C#N)c1 | C=Cc1cc[c]c(C#N)c1 + [H] | 4.983
acetoxy: CC(=O)Oc1cccc(C#N)c1 | CC(=O)Oc1cc[c]c(C#N)c1 + [H] | 4.996
mercapto: N#Cc1cccc(S)c1 | N#Cc1[c]ccc(S)c1 + [H] | 4.999
acetamido: CC(=O)Nc1cccc(C#N)c1 | CC(=O)Nc1cc[c]c(C#N)c1 + [H] | 4.999

substituent: molecule, product, bond dissociation enthalpy (eV)
dimethylamino: CN(C)C(CS(C)(=O)=O)N=O, CN(C)[CH]N=O + [CH2]S(C)(=O)=O, 2.506
2-thienyl: CS(=O)(=O)CC(N=O)c1cccs1, [CH2]S(C)(=O)=O + O=N[CH]c1cccs1, 2.580
trifluoromethyl: CS(=O)(=O)CC(N=O)C(F)(F)F, [CH2]S(C)(=O)=O + O=N[CH]C(F)(F)F, 2.688
H: CS(=O)(=O)CCN=O, [CH2]S(C)(=O)=O + [CH2]N=O, 2.710
methylsulfonyl: CS(=O)(=O)CC(N=O)S(C)(=O)=O, [CH2]S(C)(=O)=O + CS(=O)(=O)[CH]N=O, 2.773
hydroxy: CS(=O)(=O)CC(O)N=O, [CH2]S(C)(=O)=O + O=N[CH]O, 2.839